# Computed conformers (gas phase, atoms numbered as in the SMILES, hydrogens last, ±0.1 kcal/mol)

## CO[C@@H]1CC[C@@H](B(O)O)C1=O

{"conformer": "1", "shape": "C1-O2-C3-C4 -174°; C5-C6-B7-O8 -25°; C6-B7-O8-H21 -178°; C6-B7-O9-H22 -6°; hydrogen bond O9-H···O11 2.02 Å", "relative_energy_kcal_per_mol": 0.00}
{"conformer": "2", "shape": "C1-O2-C3-C4 -162°; C5-C6-B7-O8 154°; C6-B7-O8-H21 -4°; C6-B7-O9-H22 -179°; hydrogen bond O8-H···O11 2.01 Å", "relative_energy_kcal_per_mol": 0.01}
{"conformer": "3", "shape": "C1-O2-C3-C4 -162°; C5-C6-B7-O8 154°; C6-B7-O8-H21 -4°; C6-B7-O9-H22 1°; hydrogen bond O8-H···O11 2.01 Å", "relative_energy_kcal_per_mol": 2.83}
{"conformer": "4", "shape": "C1-O2-C3-C4 -73°; C5-C6-B7-O8 45°; C6-B7-O8-H21 178°; C6-B7-O9-H22 -176°", "relative_energy_kcal_per_mol": 8.86}

## CO[C@@H]1CC[C@H](B(O)O)C1=O

{"conformer": "1", "shape": "C1-O2-C3-C4 -173°; C5-C6-B7-O8 27°; C6-B7-O8-H21 180°; C6-B7-O9-H22 5°; hydrogen bond O9-H···O11 2.01 Å", "relative_energy_kcal_per_mol": 0.00}
{"conformer": "2", "shape": "C1-O2-C3-C4 61°; C5-C6-B7-O8 -156°; C6-B7-O8-H21 6°; C6-B7-O9-H22 178°; hydrogen bond O8-H···O11 2.02 Å", "relative_energy_kcal_per_mol": 1.68}
{"conformer": "3", "shape": "C1-O2-C3-C4 -82°; C5-C6-B7-O8 -153°; C6-B7-O8-H21 5°; C6-B7-O9-H22 179°; hydrogen bond O8-H···O11 2.00 Å", "relative_energy_kcal_per_mol": 2.09}

## CO[C@@H]1CC[C@@H](C(=O)O)C1=O

{"conformer": "1", "shape": "C1-O2-C3-C4 -172°; C5-C6-C7-O8 25°; C6-C7-O9-H21 -176°", "relative_energy_kcal_per_mol": 0.00}
{"conformer": "2", "shape": "C1-O2-C3-C4 -164°; C5-C6-C7-O8 33°; C6-C7-O9-H21 -176°", "relative_energy_kcal_per_mol": 0.27}
{"conformer": "3", "shape": "C1-O2-C3-C4 -172°; C5-C6-C7-O8 -124°; C6-C7-O9-H21 179°", "relative_energy_kcal_per_mol": 0.84}
{"conformer": "4", "shape": "C1-O2-C3-C4 -164°; C5-C6-C7-O8 -118°; C6-C7-O9-H21 179°", "relative_energy_kcal_per_mol": 1.12}

## CO[C@@H]1CC[C@H](C(=O)O)C1=O

{"conformer": "1", "shape": "C1-O2-C3-C4 -172°; C5-C6-C7-O8 21°; C6-C7-O9-H21 11°; hydrogen bond O9-H···O11 1.87 Å", "relative_energy_kcal_per_mol": 0.00}
{"conformer": "2", "shape": "C1-O2-C3-C4 -163°; C5-C6-C7-O8 20°; C6-C7-O9-H21 12°; hydrogen bond O9-H···O11 1.88 Å", "relative_energy_kcal_per_mol": 0.30}
{"conformer": "3", "shape": "C1-O2-C3-C4 -175°; C5-C6-C7-O8 -29°; C6-C7-O9-H21 176°", "relative_energy_kcal_per_mol": 0.68}
{"conformer": "4", "shape": "C1-O2-C3-C4 -177°; C5-C6-C7-O8 119°; C6-C7-O9-H21 -179°", "relative_energy_kcal_per_mol": 1.19}
{"conformer": "5", "shape": "C1-O2-C3-C4 -73°; C5-C6-C7-O8 19°; C6-C7-O9-H21 12°; hydrogen bond O9-H···O11 1.88 Å", "relative_energy_kcal_per_mol": 1.54}

## CO[C@@H]1CC[C@H](C(F)(F)F)C1=O

{"conformer": "1", "shape": "C1-O2-C3-C4 -177°; C5-C6-C7-F8 -65°", "relative_energy_kcal_per_mol": 0.00}
{"conformer": "2", "shape": "C1-O2-C3-C4 -162°; C5-C6-C7-F8 -59°", "relative_energy_kcal_per_mol": 1.20}
{"conformer": "3", "shape": "C1-O2-C3-C4 63°; C5-C6-C7-F8 59°", "relative_energy_kcal_per_mol": 2.36}
{"conformer": "4", "shape": "C1-O2-C3-C4 -72°; C5-C6-C7-F8 -179°", "relative_energy_kcal_per_mol": 2.65}
{"conformer": "5", "shape": "C1-O2-C3-C4 -83°; C5-C6-C7-F8 174°", "relative_energy_kcal_per_mol": 2.71}

## CO[C@@H]1CC[C@H](C(F)F)C1=O

{"conformer": "1", "shape": "C1-O2-C3-C4 -176°; C5-C6-C7-F8 -53°", "relative_energy_kcal_per_mol": 0.00}
{"conformer": "2", "shape": "C1-O2-C3-C4 -164°; C5-C6-C7-F8 68°", "relative_energy_kcal_per_mol": 0.43}
{"conformer": "3", "shape": "C1-O2-C3-C4 -172°; C5-C6-C7-F8 55°", "relative_energy_kcal_per_mol": 1.43}
{"conformer": "4", "shape": "C1-O2-C3-C4 60°; C5-C6-C7-F8 67°", "relative_energy_kcal_per_mol": 1.65}
{"conformer": "5", "shape": "C1-O2-C3-C4 -179°; C5-C6-C7-F8 171°", "relative_energy_kcal_per_mol": 2.45}